Computed vibrations of Nc1c[nH]c2cc(C=O)ccc12, C9H8N2O (isolated molecules, harmonic)

Harmonic vibrations (cm^-1): 77, 151, 166, 170, 204, 238, 244, 290, 400, 430, 433, 484, 578, 605, 610, 612, 710, 745, 765, 777, 793, 821, 838, 899, 959, 977, 1019, 1074, 1103, 1134, 1164, 1179, 1262, 1280, 1336, 1370, 1394, 1426, 1469, 1494, 1541, 1609, 1623, 1659, 1676, 1746, 2928, 3175, 3194, 3196, 3257, 3533, 3628, 3702
Zero-point energy: 97.4 kcal/mol
Entropy at 298.15 K (vibrations below 60 cm^-1 counted as 60): 410.2 J/(mol K)
Rotational constants (GHz): 2.468, 0.597, 0.481